# Reaction thermochemistry (computed, isolated molecules, 298.15 K, ±0.03 eV)

reaction: type, ΔH (eV), ΔG (eV)
- CSc1ncccc1F + O[N+](=O)[O-] → CSc1ncc([N+](=O)[O-])cc1F + O: nitration of the aromatic ring with nitric acid, -1.210, -1.151
- CSc1ncccc1F + OO → CS(=O)c1ncccc1F + O: oxidation of the sulfur atom with hydrogen peroxide, -1.871, -1.811
- CSc1ncccc1F + ClCl → Fc1cccnc1SCCl + Cl: chlorination of a saturated carbon, -1.115, -1.085
- CSc1ncccc1F + ClCl → CSc1nccc(Cl)c1F + Cl: chlorination of the aromatic ring, -1.154, -1.133
- O=CC1CCCN1 + C#N → N#CC(O)C1CCCN1: addition of hydrogen cyanide to the carbonyl group, -0.737, -0.247
- O=CC1CCCN1 + CN → CN=CC1CCCN1 + O: imine formation with methylamine, -0.216, -0.159
- O=CC1CCCN1 + CO → COC(O)C1CCCN1: addition of methanol to the carbonyl group, -0.658, -0.094
- O=CC1CCCN1 + ClCl → O=CC1CC(Cl)CN1 + Cl: chlorination of a saturated carbon, -1.341, -1.321
- CC(=O)CC(CO)CO + O → CC(O)(O)CC(CO)CO: hydration of the carbonyl group, -0.148, 0.360
- CC(=O)CC(CO)CO + CN → CN=C(C)CC(CO)CO + O: imine formation with methylamine, -0.012, 0.035
- CC(=O)CC(CO)CO + NO → CC(CC(CO)CO)=NO + O: oxime formation, -0.369, -0.315
- CC(=O)CC(CO)CO → CC(=O)CC(C=O)CO + [H][H]: loss of hydrogen from the alcohol, 0.794, 0.384
- c1c[nH]c(C2CO2)c1 + ClCl → Clc1c[nH]c(C2CO2)c1 + Cl: chlorination of the aromatic ring, -1.180, -1.164
- c1c[nH]c(C2CO2)c1 + ClCl → ClC1(c2ccc[nH]2)CO1 + Cl: chlorination of a saturated carbon, -1.298, -1.268
- c1c[nH]c(C2CO2)c1 + O → OCC(O)c1ccc[nH]1: opening of the epoxide with water, -1.039, -0.560
- c1c[nH]c(C2CO2)c1 + O[N+](=O)[O-] → O=[N+]([O-])c1c[nH]c(C2CO2)c1 + O: nitration of the aromatic ring with nitric acid, -1.341, -1.283
- C=CCNC(=O)OCF + O → C=CCN + O=C(O)OCF: hydrolysis of the C(=O)-N bond, 0.415, 0.384
- C=CCNC(=O)OCF + O → O=C(NCCCO)OCF: addition of water to the C=C bond, -0.559, -0.016
- C=CCNC(=O)OCF + O → C=CCNC(=O)O + OCF: hydrolysis of the C(=O)-O bond, 0.011, -0.042
- C=CCNC(=O)OCF + Br → CC(Br)CNC(=O)OCF: addition of hydrogen bromide to the C=C bond, -0.918, -0.421
- CCC(O)C(O)[N+](=O)[O-] → CCC(O)C(=O)[N+](=O)[O-] + [H][H]: loss of hydrogen from the alcohol, 1.069, 0.663
- CCC(O)C(O)[N+](=O)[O-] → CCC(=O)C(O)[N+](=O)[O-] + [H][H]: loss of hydrogen from the alcohol, 0.794, 0.383
- CCC(O)C(O)[N+](=O)[O-] + C → CCC + O=[N+]([O-])C(O)CO: exchange of groups with methane, 0.318, 0.231
- CCC(O)C(O)[N+](=O)[O-] → CCC(O)=C[N+](=O)[O-] + O: loss of water, 0.108, -0.380
- COc1c[nH]c(C)n1 + ClCl → COc1c[nH]c(CCl)n1 + Cl: chlorination of a saturated carbon, -1.159, -1.110
- COc1c[nH]c(C)n1 + ClCl → COc1nc(C)[nH]c1Cl + Cl: chlorination of the aromatic ring, -1.106, -1.093
- COc1c[nH]c(C)n1 + ClCl → Cc1nc(OCCl)c[nH]1 + Cl: chlorination of a saturated carbon, -1.353, -1.317
- COc1c[nH]c(C)n1 + O[N+](=O)[O-] → COc1nc(C)[nH]c1[N+](=O)[O-] + O: nitration of the aromatic ring with nitric acid, -1.320, -1.245
- CCCC(=O)CF + ClCl → CCC(Cl)C(=O)CF + Cl: chlorination of a saturated carbon, -1.176, -1.130
- CCCC(=O)CF + [H][H] → CCCC(O)CF: hydrogenation of the C=O bond, -0.738, -0.333
- CCCC(=O)CF + C → CCCC + O=CCF: exchange of groups with methane, 0.479, 0.414
- CCCC(=O)CF + CO → CCCC(O)(CF)OC: addition of methanol to the carbonyl group, -0.389, 0.198
- CCCC#CCO + C → C#CCCC + CCO: exchange of groups with methane, 0.158, 0.110
- CCCC#CCO + [H][H] → CCCC=CCO: hydrogenation of the C#C bond to C=C, -1.756, -1.352
- CCCC#CCO + ClCl → CC(Cl)CC#CCO + Cl: chlorination of a saturated carbon, -1.363, -1.330
- CCCC#CCO + ClCl → CCCC#CC(O)Cl + Cl: chlorination of a saturated carbon, -1.345, -1.305
- FC(F)c1cncnc1 + ClCl → FC(F)c1cnc(Cl)nc1 + Cl: chlorination of the aromatic ring, -1.269, -1.248
- FC(F)c1cncnc1 + O[N+](=O)[O-] → O=[N+]([O-])c1ncncc1C(F)F + O: nitration of the aromatic ring with nitric acid, -1.036, -0.969
- FC(F)c1cncnc1 + ClCl → FC(F)c1cncnc1Cl + Cl: chlorination of the aromatic ring, -1.300, -1.274
- FC(F)c1cncnc1 + O[N+](=O)[O-] → O=[N+]([O-])c1ncc(C(F)F)cn1 + O: nitration of the aromatic ring with nitric acid, -0.993, -0.940
- C#CC(C)CC(F)(F)F + C → C#C + CC(C)CC(F)(F)F: exchange of groups with methane, 0.237, 0.241
- C#CC(C)CC(F)(F)F + ClCl → C#CC(CCl)CC(F)(F)F + Cl: chlorination of a saturated carbon, -1.186, -1.162
- C#CC(C)CC(F)(F)F + [H][H] → C=CC(C)CC(F)(F)F: hydrogenation of the C#C bond to C=C, -1.774, -1.391
- C#CC(C)CC(F)(F)F + ClCl → C#CC(C)(Cl)CC(F)(F)F + Cl: chlorination of a saturated carbon, -1.126, -1.081
- FCc1nc[nH]n1 + O[N+](=O)[O-] → O=[N+]([O-])c1nc(CF)n[nH]1 + O: nitration of the aromatic ring with nitric acid, -0.926, -0.869
- FCc1nc[nH]n1 + ClCl → FC(Cl)c1nc[nH]n1 + Cl: chlorination of a saturated carbon, -1.225, -1.194
- FCc1nc[nH]n1 + ClCl → FCc1n[nH]c(Cl)n1 + Cl: chlorination of the aromatic ring, -1.131, -1.111